**Computed bond dissociation enthalpies (isolated molecules, 298.15 K, ±0.02 eV)**

**Cc1cnc(S(C)(=O)=O)nc1**

bond: radicals formed; bond dissociation enthalpy (eV)
- C-H: Cc1[c]nc(S(C)(=O)=O)nc1 + hydrogen atom ([H]); 4.649
- C-C: methyl radical ([CH3]) + CS(=O)(=O)c1nc[c]cn1; 4.618
- C-H: [CH2]S(=O)(=O)c1ncc(C)cn1 + hydrogen atom ([H]); 4.551
- C-H: [CH2]c1cnc(S(C)(=O)=O)nc1 + hydrogen atom ([H]); 3.929
- C-S: Cc1cn[c]nc1 + C[S](=O)=O; 3.219
- C-S: Cc1cnc([S](=O)=O)nc1 + methyl radical ([CH3]); 3.207

**Cc1cncnc1**

- C-H: Cc1cn[c]nc1 + hydrogen atom ([H]); 4.733
- C-H: Cc1[c]ncnc1 + hydrogen atom ([H]); 4.598
- C-C: methyl radical ([CH3]) + [c]1cncnc1; 4.557
- C-H: [CH2]c1cncnc1 + hydrogen atom ([H]); 3.922

**Cc1ncc(Br)cn1**

- C-H: Cc1n[c]c(Br)cn1 + hydrogen atom ([H]); 4.654
- C-C: methyl radical ([CH3]) + Brc1cn[c]nc1; 4.494
- C-H: [CH2]c1ncc(Br)cn1 + hydrogen atom ([H]); 3.995
- C-Br: Cc1nc[c]cn1 + bromine atom ([Br]); 3.571

**Cc1ncc(C(C)(C)C)cn1**

- C-H: Cc1n[c]c(C(C)(C)C)cn1 + hydrogen atom ([H]); 4.521
- C-C: methyl radical ([CH3]) + CC(C)(C)c1cn[c]nc1; 4.453
- C-H: [CH2]C(C)(C)c1cnc(C)nc1 + hydrogen atom ([H]); 4.444
- C-C: Cc1nc[c]cn1 + tert-butyl radical (C[C](C)C); 4.366
- C-H: [CH2]c1ncc(C(C)(C)C)cn1 + hydrogen atom ([H]); 3.999
- C-C: C[C](C)c1cnc(C)nc1 + methyl radical ([CH3]); 3.317